Computed reaction enthalpies from bond strengths (isolated molecules, 298.15 K, bond dissociation enthalpies in kJ/mol, machine-learned potential, ±2 kJ/mol):

C#Cc1ccc(C#C)[nH]1 + ClCl -> C#CCl + C#Cc1ccc(Cl)[nH]1; broken C-C in C#Cc1ccc(C#C)[nH]1 617.6, Cl-Cl in ClCl 242.0; formed C-Cl in C#CCl 458.6, C-Cl in C#Cc1ccc(Cl)[nH]1 424.0; ΔH 859.6 - 882.6 = -23.0 kJ/mol